## Calculated electron affinities of radicals (isolated molecules, 298.15 K, ±0.02 eV)

radical: anion | electron affinity (eV)
[CH2]S(=O)(=O)c1ccc(O)cc1: [CH2-]S(=O)(=O)c1ccc(O)cc1 | 2.311
CS(=O)(=O)c1ccc([O])cc1: CS(=O)(=O)c1ccc([O-])cc1 | 3.194
N#C[C]1CCC(Br)CC1: N#C[C-]1CCC(Br)CC1 | 1.600
[CH2]C(=O)ON1CCOC(C(C)C)C1: [CH2-]C(=O)ON1CCOC(C(C)C)C1 | 1.907
CSc1ccc2c(c1)[N]C=C2C#N: CSc1ccc2c(C#N)c[n-]c2c1 | 3.261
[CH2]S(=O)(=O)c1ncccc1OC: [CH2-]S(=O)(=O)c1ncccc1OC | 2.309